Enthalpies of isomers, calculated (gas phase, 298.15 K)

C6H9NO2 (±0.4 kcal/mol):

| isomer | relative enthalpy (kcal/mol) |
| --- | --- |
| COC(=O)N1C=CCC1 | 0.0 |
| O=C(O)CN1C=CCC1 | 3.4 |
| C=C(C)[C@H]1CN1C(=O)O | 16.9 |
| C=C(C)N1C[C@H]1C(=O)O | 20.6 |
| C=C[C@H]1CN1C(=O)OC | 30.4 |
| CC(=O)ON1C=CCC1 | 37.7 |
| C=CN1C[C@H]1C(=O)OC | 38.1 |
| CC(=O)[C@H]1C[N@]1[C@@H]1CO1 | 52.2 |

C9H17F2NOS (±0.6 kcal/mol):

| isomer | relative enthalpy (kcal/mol) |
| --- | --- |
| CS[C@H]1[C@H](C(F)F)CCC[C@@H]1OCN | 0.0 |
| CO[C@H]1CC[C@@H](SC)[C@@H]1C(F)(F)CN | 4.3 |

C3H6O3 (±0.16 kcal/mol):

| isomer | relative enthalpy (kcal/mol) |
| --- | --- |
| OC/C=C/OO | 0.0 |
| OC/C=C\OO | 0.2 |

C4H4N2O2 (±0.18 kcal/mol):

| isomer | relative enthalpy (kcal/mol) |
| --- | --- |
| C/C(=C\C#N)[N+](=O)[O-] | 0.0 |
| C/C(=C/C#N)[N+](=O)[O-] | 3.9 |

C9H10O4 (±0.6 kcal/mol):

| isomer | relative enthalpy (kcal/mol) |
| --- | --- |
| CC#CC(=O)/C=C/[C@H](O)OC(C)=O | 0.0 |
| C#CCC(=O)/C=C/[C@H](O)OC(C)=O | 3.3 |

C8H15NO (±0.2 kcal/mol):

| isomer | relative enthalpy (kcal/mol) |
| --- | --- |
| C1CN[C@H]2COCC[C@@H]2C1 | 0.0 |
| C1CN[C@H]2COCC[C@H]2C1 | 2.1 |

C12H15NO2 (±0.7 kcal/mol):

| isomer | relative enthalpy (kcal/mol) |
| --- | --- |
| CC(=O)N[C@H](O)/C=C/c1ccc(C)cc1 | 0.0 |
| CC(=O)N/C=C\[C@H](O)Cc1ccccc1 | 3.7 |
| CC(=O)N[C@H](O)/C=C/Cc1ccccc1 | 4.2 |
| CC/C=C/C(=O)OCc1ccc(N)cc1 | 7.1 |
| COc1ccc(C/C=C\NC(C)=O)cc1 | 14.3 |
| COc1ccc(/N=C/C=C/CCO)cc1 | 41.0 |
| C=CO[C@H](/C=C/c1ccc(N)cc1)OC | 43.6 |
| C=CO[C@H](/C=C/c1ccncc1)CCO | 45.8 |
| C=CO[C@H](N)/C=C/c1ccc(OC)cc1 | 46.0 |
| C=CO[C@H](/C=C\N)c1ccc(OC)cc1 | 49.3 |
| COC/C=C/C=N/c1ccc(OC)cc1 | 52.3 |
| CC(C)C/C=C/c1ccc([N+](=O)[O-])cc1 | 71.6 |

C7H12O2Si (±0.2 kcal/mol):

| isomer | relative enthalpy (kcal/mol) |
| --- | --- |
| COC(=O)[C@H]1C[C@H]1/C=C/[SiH3] | 0.0 |
| COC(=O)[C@H]1C[C@@H]1/C=C/[SiH3] | 0.2 |
| COC(=O)[C@H]1C[C@@H]1/C=C\[SiH3] | 0.5 |
| COC(=O)[C@H]1C[C@H]1/C=C\[SiH3] | 1.7 |